Bonds broken and formed (computed, gas phase, 298.15 K, bond dissociation enthalpies in kJ/mol, ±2 kJ/mol)

c1cc2nonc2cn1 + CCl (chloromethane) -> Cc1nccc2nonc12 + Cl (hydrogen chloride); broken C-H in c1cc2nonc2cn1 447.2, C-Cl in CCl (chloromethane) 349.7; formed C-C in Cc1nccc2nonc12 426.0, H-Cl in Cl (hydrogen chloride) 431.1; ΔH 796.9 - 857.1 = -60.2 kJ/mol